## Conformers, calculated (isolated molecules, atoms numbered as in the SMILES, hydrogens last, ±0.4 kJ/mol)

### O=[N+]([O-])[C@@H]1CCC[C@H]2SCCCS[C@H]12

conformer: shape | energy above the lowest (kJ/mol)
1: O1-N2-C4-C5 -84°; N2 on C4 axial; S9 on C8 equatorial; S13 on C14 equatorial | 0.00
2: O1-N2-C4-C5 89°; N2 on C4 axial; S9 on C8 equatorial; S13 on C14 equatorial | 2.36
3: O1-N2-C4-C5 117°; N2 on C4 axial; S9 on C8 equatorial; S13 on C14 equatorial | 11.38

### O=[N+]([O-])[C@@H]1CCCC[C@H](C#CC2CCCCC2)C1

1: O1-N2-C4-C5 57°; C11 on C12 equatorial | 0.00
2: O1-N2-C4-C5 50°; C11 on C12 equatorial | 9.69
3: O1-N2-C4-C5 67° | 25.59
4: O1-N2-C4-C5 58° | 25.96
5: O1-N2-C4-C5 78° | 27.25